Calculated conformers (gas phase, atoms numbered as in the SMILES, hydrogens last, ±0.004 eV):

**CC(C)c1cc([N+](=O)[O-])c(C(C)(C)C)s1**

conformer	shape	ΔE (eV)
1	C1-C2-C4-C5 -128°; C5-C6-N7-O8 -154°; C6-C10-C11-C12 168°	0.000
2	C1-C2-C4-C5 64°; C5-C6-N7-O8 156°; C6-C10-C11-C12 73°	0.023

**CC(C)c1cc2[nH]nc(/C=N/O)c2nc1N**

conformer	shape	ΔE (eV)
1	C1-C2-C4-C5 -20°; N8-C9-C10-N11 179°; C10-N11-O12-H27 180°; N14-C15-N16-H28 148°	0.000
2	C1-C2-C4-C5 -20°; N8-C9-C10-N11 -3°; C10-N11-O12-H27 179°; N14-C15-N16-H28 148°	0.037
3	C1-C2-C4-C5 117°; N8-C9-C10-N11 -179°; C10-N11-O12-H27 180°; N14-C15-N16-H28 -145°	0.086
4	C1-C2-C4-C5 113°; N8-C9-C10-N11 -2°; C10-N11-O12-H27 180°; N14-C15-N16-H28 -15°	0.123

**CC(C)c1cc2[nH]nc(/C=N\O)c2nc1N**

conformer	shape	ΔE (eV)
1	C1-C2-C4-C5 -99°; N8-C9-C10-N11 1°; C10-N11-O12-H27 0°; N14-C15-N16-H28 14°; hydrogen bond O12-H···N8 1.82 Å	0.000
2	C1-C2-C4-C5 -24°; N8-C9-C10-N11 -180°; C10-N11-O12-H27 0°; N14-C15-N16-H28 -149°; hydrogen bond O12-H···N14 1.80 Å	0.009
3	C1-C2-C4-C5 119°; N8-C9-C10-N11 0°; C10-N11-O12-H27 0°; N14-C15-N16-H28 149°; hydrogen bond O12-H···N8 1.83 Å	0.085
4	C1-C2-C4-C5 -99°; N8-C9-C10-N11 2°; C10-N11-O12-H27 -180°; N14-C15-N16-H28 146°	0.111
5	C1-C2-C4-C5 118°; N8-C9-C10-N11 -1°; C10-N11-O12-H27 -180°; N14-C15-N16-H28 147°	0.194